# Calculated conformers (gas phase, atoms numbered as in the SMILES, hydrogens last, machine-learned potential, ±0.1 kcal/mol)

## CC(=O)C/C=C/[C@@H](O)[N+](=O)[O-]

conformer: shape, ΔE (kcal/mol)
- 1: C1-C2-C4-C5 -175°; C2-C4-C5-C6 126°; C5-C6-C7-O8 8°; C6-C7-O8-H20 66°; C6-C7-N9-O10 78°, 0.00
- 2: C1-C2-C4-C5 -90°; C2-C4-C5-C6 115°; C5-C6-C7-O8 6°; C6-C7-O8-H20 76°; C6-C7-N9-O10 77°, 0.50
- 3: C1-C2-C4-C5 88°; C2-C4-C5-C6 -117°; C5-C6-C7-O8 4°; C6-C7-O8-H20 77°; C6-C7-N9-O10 77°, 0.75
- 4: C1-C2-C4-C5 -170°; C2-C4-C5-C6 128°; C5-C6-C7-O8 127°; C6-C7-O8-H20 70°; C6-C7-N9-O10 -89°, 0.77
- 5: C1-C2-C4-C5 167°; C2-C4-C5-C6 -133°; C5-C6-C7-O8 126°; C6-C7-O8-H20 72°; C6-C7-N9-O10 90°, 1.04

## CC(=O)C/C=C\[C@@H](O)[N+](=O)[O-]

- 1: C1-C2-C4-C5 -110°; C2-C4-C5-C6 -86°; C5-C6-C7-O8 13°; C6-C7-O8-H20 49°; C6-C7-N9-O10 74°; hydrogen bond O8-H···O3 1.80 Å, 0.00
- 2: C1-C2-C4-C5 -149°; C2-C4-C5-C6 118°; C5-C6-C7-O8 154°; C6-C7-O8-H20 71°; C6-C7-N9-O10 83°, 2.06
- 3: C1-C2-C4-C5 -116°; C2-C4-C5-C6 126°; C5-C6-C7-O8 148°; C6-C7-O8-H20 68°; C6-C7-N9-O10 86°, 2.17
- 4: C1-C2-C4-C5 173°; C2-C4-C5-C6 -144°; C5-C6-C7-O8 154°; C6-C7-O8-H20 73°; C6-C7-N9-O10 -93°, 2.27
- 5: C1-C2-C4-C5 66°; C2-C4-C5-C6 66°; C5-C6-C7-O8 136°; C6-C7-O8-H20 160°; C6-C7-N9-O10 37°, 2.42

## O[C@@H]1CCc2[nH]ccc2C1

- 1: H11-O1-C2-C3 80°, 0.00
- 2: H11-O1-C2-C3 177°, 0.55
- 3: H11-O1-C2-C3 -61°, 0.72

## O=C(O)CBS

- 1: O1-C2-O3-H7 0°; O1-C2-C4-B5 65°; C2-C4-B5-S6 -23°; C4-B5-S6-H11 0°, 0.00
- 2: O1-C2-O3-H7 1°; O1-C2-C4-B5 -96°; C2-C4-B5-S6 142°; C4-B5-S6-H11 177°, 1.98
- 3: O1-C2-O3-H7 0°; O1-C2-C4-B5 92°; C2-C4-B5-S6 145°; C4-B5-S6-H11 177°, 2.06
- 4: O1-C2-O3-H7 0°; O1-C2-C4-B5 89°; C2-C4-B5-S6 153°; C4-B5-S6-H11 -3°, 2.11

## C#C[C@@H](CC(=O)OC)OC(C)=O

- 1: C2-C3-C4-C5 -174°; C3-C4-C5-O6 22°; C4-C5-O7-C8 -178°; C2-C3-O9-C10 84°; C3-O9-C10-C11 178°, 0.00
- 2: C2-C3-C4-C5 -68°; C3-C4-C5-O6 -19°; C4-C5-O7-C8 177°; C2-C3-O9-C10 157°; C3-O9-C10-C11 -179°, 0.84
- 3: C2-C3-C4-C5 -171°; C3-C4-C5-O6 92°; C4-C5-O7-C8 174°; C2-C3-O9-C10 146°; C3-O9-C10-C11 177°, 0.85
- 4: C2-C3-C4-C5 -59°; C3-C4-C5-O6 135°; C4-C5-O7-C8 180°; C2-C3-O9-C10 157°; C3-O9-C10-C11 -180°, 1.08

## CC(=O)N[C@@H]1CN1C(N)=O

- 1: C1-C2-N4-C5 -176°; C2-N4-C5-C6 143°; C6-N7-C8-N9 141°; N7-C8-N9-H18 -180°; hydrogen bond N9-H···O3 2.08 Å, 0.00
- 2: C1-C2-N4-C5 -179°; C2-N4-C5-C6 144°; C6-N7-C8-N9 142°; N7-C8-N9-H18 -178°; hydrogen bond N9-H···O3 2.09 Å, 0.08
- 3: C1-C2-N4-C5 176°; C2-N4-C5-C6 158°; C6-N7-C8-N9 -151°; N7-C8-N9-H18 18°, 2.08
- 4: C1-C2-N4-C5 12°; C2-N4-C5-C6 159°; C6-N7-C8-N9 176°; N7-C8-N9-H18 171°, 4.60